## Computed conformers (isolated molecules, atoms numbered as in the SMILES, hydrogens last, from a machine-learned potential, ±0.4 kJ/mol)

### C=CC(=C=O)CCC(C)=O

| conformer | shape | energy above the lowest (kJ/mol) |
| --- | --- | --- |
| 1 | C1-C2-C3-C4 180°; C2-C3-C6-C7 79°; C3-C6-C7-C8 71°; C6-C7-C8-C9 -169° | 0.00 |
| 2 | C1-C2-C3-C4 -180°; C2-C3-C6-C7 180°; C3-C6-C7-C8 180°; C6-C7-C8-C9 180° | 4.79 |
| 3 | C1-C2-C3-C4 176°; C2-C3-C6-C7 -73°; C3-C6-C7-C8 178°; C6-C7-C8-C9 -174° | 4.93 |
| 4 | C1-C2-C3-C4 178°; C2-C3-C6-C7 -178°; C3-C6-C7-C8 -72°; C6-C7-C8-C9 164° | 6.61 |

### CS(=O)(=O)[C@H]1C[C@H]1C1CCC1

| conformer | shape | energy above the lowest (kJ/mol) |
| --- | --- | --- |
| 1 | C1-S2-C5-C6 -144°; C6-C7-C8-C9 171° | 0.00 |
| 2 | C1-S2-C5-C6 92°; C6-C7-C8-C9 156° | 1.05 |
| 3 | C1-S2-C5-C6 91°; C6-C7-C8-C9 161° | 5.86 |
| 4 | C1-S2-C5-C6 88°; C6-C7-C8-C9 -12° | 8.77 |
| 5 | C1-S2-C5-C6 -150°; C6-C7-C8-C9 -116° | 9.24 |

### CS(=O)(=O)[C@H]1C[C@@H]1C1CCC1

| conformer | shape | energy above the lowest (kJ/mol) |
| --- | --- | --- |
| 1 | C1-S2-C5-C6 82°; C6-C7-C8-C9 97° | 0.00 |
| 2 | C1-S2-C5-C6 -147°; C6-C7-C8-C9 93° | 0.05 |
| 3 | C1-S2-C5-C6 81°; C6-C7-C8-C9 -139° | 0.80 |
| 4 | C1-S2-C5-C6 -147°; C6-C7-C8-C9 -141° | 1.53 |
| 5 | C1-S2-C5-C6 83°; C6-C7-C8-C9 -160° | 2.52 |